Bond strengths, computed (gas phase, 298.15 K, some bonds left out, from a machine-learned potential, ±2 kJ/mol):

CC(CO)CCO

bond	radicals formed	bond dissociation enthalpy (kJ/mol)
C-C	methyl radical, [CH3] + OC[CH]CCO	368
C-C	C[CH]CCO + [CH2]O	361
C-O	[CH2]C(C)CCO + hydroxyl radical, [OH]	401
C-C	C[CH]CO + [CH2]CO	375
C-C	[CH2]C(C)CO + [CH2]O	366
C-O	[CH2]CC(C)CO + hydroxyl radical, [OH]	401
C-H	[CH2]C(CO)CCO + hydrogen atom, [H]	424
C-H	C[C](CO)CCO + hydrogen atom, [H]	400
C-H	CC([CH]O)CCO + hydrogen atom, [H]	402
O-H	CC(C[O])CCO + hydrogen atom, [H]	443
C-H	CC([CH]CO)CO + hydrogen atom, [H]	412
C-H	CC(CO)C[CH]O + hydrogen atom, [H]	397
O-H	CC(CO)CC[O] + hydrogen atom, [H]	441

NCC(CC(F)(F)F)c1ccc(Cl)cc1

bond	radicals formed	bond dissociation enthalpy (kJ/mol)
C-N	amino radical, [NH2] + [CH2]C(CC(F)(F)F)c1ccc(Cl)cc1	364
C-C	[CH2]N + FC(F)(F)C[CH]c1ccc(Cl)cc1	294
C-C	NC[CH]c1ccc(Cl)cc1 + [CH2]C(F)(F)F	338
C-C	[CH2]C(CN)c1ccc(Cl)cc1 + F[C](F)F	419
C-F	NCC(C[C](F)F)c1ccc(Cl)cc1 + fluorine atom, [F]	531
C-C	NC[CH]CC(F)(F)F + Clc1cc[c]cc1	428
C-Cl	NCC(CC(F)(F)F)c1cc[c]cc1 + chlorine atom, [Cl]	406
N-H	[NH]CC(CC(F)(F)F)c1ccc(Cl)cc1 + hydrogen atom, [H]	418
C-H	N[CH]C(CC(F)(F)F)c1ccc(Cl)cc1 + hydrogen atom, [H]	383
C-H	NC[C](CC(F)(F)F)c1ccc(Cl)cc1 + hydrogen atom, [H]	368
C-H	NCC([CH]C(F)(F)F)c1ccc(Cl)cc1 + hydrogen atom, [H]	425
C-H	NCC(CC(F)(F)F)c1[c]cc(Cl)cc1 + hydrogen atom, [H]	469
C-H	NCC(CC(F)(F)F)c1c[c]c(Cl)cc1 + hydrogen atom, [H]	479

C#CCc1cncs1

bond	radicals formed	bond dissociation enthalpy (kJ/mol)
C-C	[C]#C + [CH2]c1cncs1	458
C-C	C#C[CH2] + [c]1cncs1	401
C-H	[C]#CCc1cncs1 + hydrogen atom, [H]	559
C-H	C#C[CH]c1cncs1 + hydrogen atom, [H]	326
C-H	C#CCc1[c]ncs1 + hydrogen atom, [H]	479
C-H	C#CCc1cn[c]s1 + hydrogen atom, [H]	465

CC(C)(C)c1cccc2ccc(CN)cc12

bond	radicals formed	bond dissociation enthalpy (kJ/mol)
C-C	methyl radical, [CH3] + C[C](C)c1cccc2ccc(CN)cc12	311
C-C	tert-butyl radical, C[C](C)C + NCc1ccc2ccc[c]c2c1	391
C-C	CC(C)(C)c1cccc2cc[c]cc12 + [CH2]N	400
C-N	[CH2]c1ccc2cccc(C(C)(C)C)c2c1 + amino radical, [NH2]	303
C-H	[CH2]C(C)(C)c1cccc2ccc(CN)cc12 + hydrogen atom, [H]	417
C-H	CC(C)(C)c1[c]ccc2ccc(CN)cc12 + hydrogen atom, [H]	459
C-H	CC(C)(C)c1c[c]cc2ccc(CN)cc12 + hydrogen atom, [H]	470
C-H	CC(C)(C)c1cc[c]c2ccc(CN)cc12 + hydrogen atom, [H]	473
C-H	CC(C)(C)c1cccc2[c]cc(CN)cc12 + hydrogen atom, [H]	471
C-H	CC(C)(C)c1cccc2c[c]c(CN)cc12 + hydrogen atom, [H]	471
C-H	CC(C)(C)c1cccc2ccc([CH]N)cc12 + hydrogen atom, [H]	331
N-H	CC(C)(C)c1cccc2ccc(C[NH])cc12 + hydrogen atom, [H]	417
C-H	CC(C)(C)c1cccc2ccc(CN)[c]c12 + hydrogen atom, [H]	452

COCOC(=O)C(N)C(C)=O

bond	radicals formed	bond dissociation enthalpy (kJ/mol)
C-O	methyl radical, [CH3] + CC(=O)C(N)C(=O)OC[O]	349
C-O	methoxy radical, C[O] + [CH2]OC(=O)C(N)C(C)=O	374
C-O	COC[O] + CC(=O)C(N)[C]=O	406
C-N	COCOC(=O)[CH]C(C)=O + amino radical, [NH2]	330
C-C	COCOC(=O)[CH]N + acetyl radical, C[C]=O	265
C-C	COCOC(=O)C(N)[C]=O + methyl radical, [CH3]	359
C-H	[CH2]OCOC(=O)C(N)C(C)=O + hydrogen atom, [H]	408
C-H	CO[CH]OC(=O)C(N)C(C)=O + hydrogen atom, [H]	416
C-H	COCOC(=O)[C](N)C(C)=O + hydrogen atom, [H]	296
N-H	COCOC(=O)C([NH])C(C)=O + hydrogen atom, [H]	422
C-H	[CH2]C(=O)C(N)C(=O)OCOC + hydrogen atom, [H]	408

C=CCOC(=O)c1cccc(S(C)(=O)=O)c1

bond	radicals formed	bond dissociation enthalpy (kJ/mol)
C-C	vinyl radical, [CH]=C + [CH2]OC(=O)c1cccc(S(C)(=O)=O)c1	417
C-O	allyl radical, [CH2]C=C + CS(=O)(=O)c1cccc(C([O])=O)c1	315
C-O	C=CC[O] + CS(=O)(=O)c1cccc([C]=O)c1	425
C-C	C=CCO[C]=O + CS(=O)(=O)c1c[c]ccc1	449
C-S	C=CCOC(=O)c1c[c]ccc1 + C[S](=O)=O	346
C-S	C=CCOC(=O)c1cccc([S](=O)=O)c1 + methyl radical, [CH3]	301
C-H	[CH]=CCOC(=O)c1cccc(S(C)(=O)=O)c1 + hydrogen atom, [H]	467
C-H	C=[C]COC(=O)c1cccc(S(C)(=O)=O)c1 + hydrogen atom, [H]	459
C-H	C=C[CH]OC(=O)c1cccc(S(C)(=O)=O)c1 + hydrogen atom, [H]	348
C-H	C=CCOC(=O)c1[c]ccc(S(C)(=O)=O)c1 + hydrogen atom, [H]	479
C-H	C=CCOC(=O)c1c[c]cc(S(C)(=O)=O)c1 + hydrogen atom, [H]	474
C-H	C=CCOC(=O)c1cc[c]c(S(C)(=O)=O)c1 + hydrogen atom, [H]	480
C-H	[CH2]S(=O)(=O)c1cccc(C(=O)OCC=C)c1 + hydrogen atom, [H]	437
C-H	C=CCOC(=O)c1[c]c(S(C)(=O)=O)ccc1 + hydrogen atom, [H]	482

CN(C)C1CCN(C(N)=O)C(=O)C1

bond	radicals formed	bond dissociation enthalpy (kJ/mol)
C-N	methyl radical, [CH3] + C[N]C1CCN(C(N)=O)C(=O)C1	325
C-N	C[N]C + NC(=O)N1CC[CH]CC1=O	320
C-N	CN(C)C1CC[N]C(=O)C1 + N[C]=O	417
C-N	CN(C)C1CCN([C]=O)C(=O)C1 + amino radical, [NH2]	434
C-H	[CH2]N(C)C1CCN(C(N)=O)C(=O)C1 + hydrogen atom, [H]	387
C-H	CN(C)[C]1CCN(C(N)=O)C(=O)C1 + hydrogen atom, [H]	380
C-H	CN(C)C1[CH]CN(C(N)=O)C(=O)C1 + hydrogen atom, [H]	412
C-H	CN(C)C1C[CH]N(C(N)=O)C(=O)C1 + hydrogen atom, [H]	394
N-H	CN(C)C1CCN(C([NH])=O)C(=O)C1 + hydrogen atom, [H]	477
C-H	CN(C)C1[CH]C(=O)N(C(N)=O)CC1 + hydrogen atom, [H]	393

C=CCC=CC(F)(F)F

bond	radicals formed	bond dissociation enthalpy (kJ/mol)
C-C	vinyl radical, [CH]=C + [CH2]C=CC(F)(F)F	362
C-C	allyl radical, [CH2]C=C + [CH]=CC(F)(F)F	371
C-C	[CH]=CCC=C + F[C](F)F	462
C-F	C=CCC=C[C](F)F + fluorine atom, [F]	495
C-H	[CH]=CCC=CC(F)(F)F + hydrogen atom, [H]	466
C-H	C=[C]CC=CC(F)(F)F + hydrogen atom, [H]	453
C-H	C=C[CH]C=CC(F)(F)F + hydrogen atom, [H]	318
C-H	C=CC[C]=CC(F)(F)F + hydrogen atom, [H]	459
C-H	C=CCC=[C]C(F)(F)F + hydrogen atom, [H]	477